## Reaction energies (calculated, gas phase, 298.15 K, machine-learned potential, ±3 kJ/mol)

| reaction | heat of reaction (kJ/mol) | ΔG (kJ/mol) |
| --- | --- | --- |
| N#Cn1ncnc1Cl + chlorine, ClCl → N#Cn1nc(Cl)nc1Cl + hydrogen chloride, Cl | -105.3 | -103.3 |
| N#Cn1ncnc1Cl + nitric acid, O[N+](=O)[O-] → N#Cn1nc([N+](=O)[O-])nc1Cl + water, O | -71.7 | -66.6 |
| N#Cn1ncnn1 + nitric acid, O[N+](=O)[O-] → N#Cn1nnc([N+](=O)[O-])n1 + water, O | -58.7 | -54.1 |
| N#Cn1ncnn1 + chlorine, ClCl → N#Cn1nnc(Cl)n1 + hydrogen chloride, Cl | -98.8 | -96.8 |